Vibrations (computed, isolated molecules, harmonic)

**C=C(C)/C(O)=C/C(=O)Cc1cccs1, C11H12O2S**

Harmonic vibrations (cm^-1): 10, 32, 42, 66, 133, 134, 150, 223, 243, 287, 298, 364, 399, 420, 464, 478, 526, 561, 580, 625, 649, 672, 711, 744, 770, 775, 822, 839, 869, 877, 914, 923, 930, 954, 961, 978, 1027, 1059, 1073, 1096, 1134, 1162, 1199, 1239, 1286, 1310, 1337, 1395, 1407, 1424, 1440, 1464, 1473, 1482, 1492, 1507, 1579, 1636, 1662, 1699, 3040, 3049, 3104, 3114, 3136, 3162, 3204, 3220, 3225, 3241, 3255, 3261
Zero-point energy: 5.581 eV
Entropy at 298.15 K (vibrations below 60 cm^-1 counted as 60): 490.9 J/(mol K)
Rotational constants (GHz): 1.015, 0.351, 0.297

**C=C(C)/C(O)=C\C(=O)Cc1cccs1, C11H12O2S**

Harmonic vibrations (cm^-1): 14, 25, 35, 61, 92, 145, 164, 181, 211, 249, 280, 297, 335, 378, 449, 479, 487, 534, 574, 578, 628, 661, 677, 709, 741, 746, 771, 784, 838, 858, 871, 913, 930, 932, 958, 969, 1033, 1058, 1075, 1090, 1107, 1168, 1208, 1221, 1260, 1284, 1302, 1342, 1395, 1410, 1435, 1451, 1469, 1482, 1485, 1503, 1579, 1655, 1691, 1743, 3041, 3052, 3117, 3117, 3146, 3147, 3190, 3205, 3224, 3238, 3255, 3806
Zero-point energy: 5.550 eV
Entropy at 298.15 K (vibrations below 60 cm^-1 counted as 60): 502.3 J/(mol K)
Rotational constants (GHz): 1.176, 0.336, 0.325

**CC(=O)[C@@H]1CCCC[C@@H]1[C@H](C)c1nccc2ncccc12, C18H22N2O**

Harmonic vibrations (cm^-1): 22, 27, 49, 64, 100, 114, 125, 136, 153, 178, 187, 215, 245, 249, 270, 298, 316, 359, 385, 409, 432, 448, 469, 473, 483, 512, 536, 558, 589, 609, 629, 671, 723, 747, 768, 782, 808, 831, 842, 860, 864, 868, 887, 917, 931, 944, 972, 979, 990, 1003, 1007, 1012, 1022, 1048, 1058, 1065, 1080, 1093, 1109, 1120, 1128, 1153, 1164, 1179, 1189, 1192, 1242, 1251, 1271, 1272, 1291, 1299, 1317, 1327, 1352, 1364, 1367, 1374, 1380, 1383, 1392, 1394, 1398, 1408, 1425, 1427, 1441, 1472, 1485, 1488, 1491, 1492, 1496, 1499, 1507, 1510, 1531, 1612, 1624, 1653, 1759, 3001, 3016, 3025, 3030, 3038, 3040, 3041, 3045, 3072, 3077, 3082, 3094, 3106, 3111, 3113, 3130, 3161, 3163, 3182, 3200, 3215, 3217
Zero-point energy: 10.030 eV
Entropy at 298.15 K (vibrations below 60 cm^-1 counted as 60): 581.7 J/(mol K)
Rotational constants (GHz): 0.567, 0.197, 0.189

**CC(=O)[C@@H]1CCCC[C@H]1[C@@H](C)c1nccc2ncccc12, C18H22N2O**

Harmonic vibrations (cm^-1): 33, 48, 61, 86, 92, 104, 132, 156, 163, 175, 205, 231, 254, 272, 277, 299, 324, 334, 375, 413, 435, 445, 461, 476, 494, 503, 539, 578, 591, 599, 612, 623, 709, 719, 793, 799, 830, 840, 844, 860, 867, 883, 891, 903, 940, 947, 976, 989, 991, 993, 1018, 1026, 1034, 1048, 1061, 1071, 1083, 1093, 1106, 1120, 1134, 1159, 1166, 1180, 1194, 1197, 1231, 1248, 1272, 1281, 1284, 1312, 1321, 1336, 1341, 1365, 1369, 1378, 1384, 1390, 1392, 1394, 1397, 1403, 1412, 1416, 1442, 1470, 1483, 1487, 1491, 1494, 1496, 1506, 1507, 1516, 1530, 1611, 1624, 1652, 1760, 3009, 3011, 3020, 3024, 3026, 3041, 3043, 3046, 3066, 3072, 3078, 3080, 3084, 3107, 3113, 3151, 3162, 3162, 3184, 3202, 3217, 3217
Zero-point energy: 10.041 eV
Entropy at 298.15 K (vibrations below 60 cm^-1 counted as 60): 576.7 J/(mol K)
Rotational constants (GHz): 0.508, 0.219, 0.194

**CN[C@@](C)(c1ncccn1)[C@@](CO)(C(C)=O)[C@H]1CCC[C@@H]1N, C16H26N4O2**

Harmonic vibrations (cm^-1): 44, 59, 68, 72, 102, 105, 132, 141, 156, 170, 191, 207, 215, 226, 233, 236, 240, 263, 273, 283, 298, 313, 347, 356, 372, 388, 395, 402, 405, 460, 497, 519, 548, 562, 571, 584, 611, 639, 642, 694, 749, 777, 789, 815, 827, 841, 865, 887, 916, 932, 936, 951, 966, 982, 991, 1003, 1008, 1012, 1014, 1044, 1048, 1069, 1081, 1082, 1095, 1098, 1112, 1114, 1127, 1160, 1169, 1176, 1197, 1206, 1209, 1214, 1242, 1254, 1269, 1273, 1279, 1286, 1300, 1305, 1322, 1332, 1334, 1373, 1386, 1403, 1410, 1420, 1427, 1438, 1448, 1459, 1470, 1475, 1489, 1494, 1498, 1501, 1508, 1513, 1515, 1524, 1528, 1549, 1612, 1623, 1655, 1721, 2979, 2994, 3038, 3042, 3052, 3064, 3065, 3068, 3078, 3086, 3090, 3108, 3118, 3129, 3136, 3136, 3155, 3168, 3175, 3178, 3193, 3222, 3494, 3536, 3575, 3786
Zero-point energy: 11.393 eV
Entropy at 298.15 K (vibrations below 60 cm^-1 counted as 60): 627.8 J/(mol K)
Rotational constants (GHz): 0.510, 0.233, 0.205